One bond to hydrogen stretched or pressed, calculated positions (Å) and forces (eV/Å, ±0.009). Atoms in the order of the SMILES, hydrogens last

molecule	bond	relaxed length (Å)	length (Å)	force on H, away from its neighbour (eV/Å)	energy above the relaxed shape (eV)
C#CC[C@H]1[C@@H]2[C@@H](c3ccc(C)cc3)[C@H]12	C11–H24	1.089	1.306	-3.963	0.530
CC(C)(C)[C@@H](N)Cc1ccccc1	C1–H16	1.091	1.418	-4.452	0.987
COC(=O)[C@@H]1O[C@@H]1CC(C)=O	C10–H20	1.089	1.415	-4.521	0.997
C#CC(O)(O)CCC(=O)O	O5–H13	0.961	0.885	5.171	0.182

C#CC[C@H]1[C@@H]2[C@@H](c3ccc(C)cc3)[C@H]12

atom x y z Fx Fy Fz
C1 -1.979 0.671 4.069 0.007 0.003 -0.007
C2 -1.077 1.436 3.836 -0.011 -0.006 0.002
C3 0.018 2.358 3.543 0.024 -0.004 -0.003
C4 0.671 2.132 2.192 -0.010 -0.018 0.017
C5 0.818 0.748 1.659 0.002 0.003 0.001
C6 0.929 1.083 0.206 0.021 0.031 0.002
C7 0.566 0.047 -0.803 0.003 -0.029 -0.005
C8 -0.367 0.319 -1.802 -0.013 -0.039 -0.021
C9 -0.678 -0.636 -2.764 -0.006 0.064 0.071
C10 -0.068 -1.889 -2.755 -0.093 0.093 -0.231
C11 -0.425 -2.928 -3.781 -0.822 1.478 -2.876
C12 0.867 -2.158 -1.757 0.018 -0.033 -0.014
C13 1.180 -1.205 -0.795 -0.019 0.014 0.007
C14 -0.155 1.703 1.028 0.015 -0.007 -0.008
H15 -2.774 0.000 4.278 -0.004 -0.003 0.004
H16 0.776 2.267 4.323 -0.010 0.003 -0.009
H17 -0.359 3.381 3.589 -0.002 0.002 0.002
H18 1.484 2.830 1.996 0.006 0.012 0.001
H19 0.578 -0.192 2.122 -0.002 0.006 0.000
H20 1.756 1.733 -0.085 -0.013 -0.013 0.002
H21 -0.851 1.286 -1.827 -0.002 0.009 -0.001
H22 -1.404 -0.403 -3.532 0.013 -0.013 -0.015
H23 -1.268 -3.533 -3.447 -0.079 0.092 -0.172
H24 -0.761 -2.373 -4.915 1.011 -1.714 3.427
H25 0.412 -3.601 -3.965 -0.036 0.081 -0.172
H26 1.358 -3.122 -1.734 0.010 -0.007 0.002
H27 1.910 -1.431 -0.029 0.003 -0.007 -0.003
H28 -1.219 1.571 0.958 -0.012 0.001 0.001

CC(C)(C)[C@@H](N)Cc1ccccc1

atom x y z Fx Fy Fz
C1 1.595 0.526 2.411 -3.057 1.050 1.270
C2 1.701 0.893 0.933 -0.389 0.152 0.127
C3 3.126 0.614 0.452 0.065 -0.042 0.119
C4 1.427 2.386 0.751 0.027 0.019 -0.025
C5 0.717 0.074 0.070 -0.051 -0.016 -0.008
N6 1.069 -1.346 0.097 0.035 -0.012 -0.001
C7 -0.744 0.199 0.516 -0.032 -0.046 0.016
C8 -1.688 -0.446 -0.463 0.024 0.007 -0.010
C9 -2.262 -1.689 -0.202 -0.004 -0.025 0.013
C10 -3.102 -2.299 -1.132 0.030 0.014 0.039
C11 -3.378 -1.669 -2.338 -0.033 -0.006 -0.044
C12 -2.814 -0.425 -2.608 0.011 0.000 0.009
C13 -1.977 0.177 -1.678 -0.018 0.009 -0.035
H14 2.382 1.027 2.976 -0.263 0.113 0.126
H15 1.700 -0.549 2.547 -0.288 0.030 0.111
H16 0.351 0.929 2.959 3.941 -1.252 -1.652
H17 3.429 -0.410 0.671 0.009 -0.004 -0.004
H18 3.218 0.783 -0.623 -0.031 0.007 0.005
H19 3.829 1.278 0.956 0.003 -0.006 -0.008
H20 0.451 2.675 1.138 0.016 -0.023 0.004
H21 2.178 2.969 1.289 -0.014 -0.004 -0.006
H22 1.476 2.669 -0.302 0.011 -0.002 -0.001
H23 0.782 0.490 -0.948 0.008 0.008 -0.010
H24 0.359 -1.879 -0.392 -0.005 0.004 0.006
H25 1.935 -1.507 -0.399 -0.004 -0.001 -0.001
H26 -1.004 1.252 0.621 0.003 -0.008 0.009
H27 -0.852 -0.273 1.493 0.005 0.025 -0.051
H28 -2.050 -2.182 0.738 -0.004 0.008 -0.010
H29 -3.538 -3.262 -0.910 -0.008 -0.015 -0.001
H30 -4.031 -2.139 -3.060 0.012 0.011 0.012
H31 -3.030 0.075 -3.542 -0.003 0.002 -0.003
H32 -1.545 1.147 -1.894 0.002 0.001 0.004

COC(=O)[C@@H]1O[C@@H]1CC(C)=O

atom x y z Fx Fy Fz
C1 -1.385 1.872 2.221 0.013 0.019 0.034
O2 -0.082 1.290 2.093 -0.016 0.000 0.008
C3 0.362 1.204 0.837 0.033 0.000 0.000
O4 -0.225 1.629 -0.124 -0.019 0.005 -0.011
C5 1.668 0.478 0.812 0.019 0.009 0.006
O6 2.549 0.769 -0.266 -0.018 0.001 0.017
C7 1.921 -0.512 -0.242 0.016 -0.006 -0.001
C8 0.928 -0.791 -1.332 0.006 -0.006 -0.017
C9 -0.354 -1.421 -0.828 0.279 -0.107 -0.313
C10 -1.438 -1.611 -1.855 1.344 -1.581 -2.951
O11 -0.504 -1.727 0.334 -0.133 -0.021 -0.011
H12 -1.599 1.873 3.284 0.000 0.004 -0.024
H13 -2.113 1.272 1.682 -0.013 -0.007 -0.009
H14 -1.386 2.884 1.824 -0.002 -0.016 0.007
H15 2.137 0.348 1.779 0.000 0.006 -0.006
H16 2.589 -1.322 0.027 -0.009 0.005 -0.002
H17 1.364 -1.455 -2.082 -0.017 0.018 0.031
H18 0.674 0.141 -1.837 -0.002 -0.006 -0.004
H19 -2.242 -2.210 -1.439 0.069 -0.168 -0.214
H20 -0.922 -2.217 -3.025 -1.652 1.943 3.733
H21 -1.820 -0.629 -2.137 0.103 -0.093 -0.275

C#CC(O)(O)CCC(=O)O

atom x y z Fx Fy Fz
C1 -1.321 -0.809 -3.303 0.006 -0.002 -0.001
C2 -0.887 -0.767 -2.180 -0.001 -0.010 -0.036
C3 -0.316 -0.692 -0.820 0.016 0.104 0.060
O4 -1.124 -1.488 -0.012 0.022 -0.004 0.000
O5 1.019 -1.160 -0.831 0.065 4.843 1.517
C6 -0.248 0.775 -0.368 -0.006 0.014 -0.004
C7 0.770 1.082 0.724 0.015 -0.041 -0.013
C8 0.468 0.525 2.083 0.012 0.011 -0.017
O9 -0.359 -0.316 2.353 -0.013 -0.009 0.003
O10 1.252 1.068 3.025 -0.002 -0.002 0.009
H11 -1.709 -0.857 -4.290 0.000 0.003 0.021
H12 -0.951 -1.234 0.908 -0.001 0.001 -0.009
H13 0.987 -2.004 -1.096 -0.086 -4.935 -1.545
H14 0.026 1.372 -1.236 0.002 -0.004 0.006
H15 -1.252 1.074 -0.070 -0.010 -0.001 0.001
H16 1.752 0.701 0.442 -0.020 0.008 0.007
H17 0.878 2.160 0.837 -0.001 0.023 0.000
H18 1.020 0.639 3.859 0.002 0.002 0.001